Enthalpies of isomers (computed, gas phase, 298.15 K):

C5H9NO4S (±0.9 kJ/mol):

| isomer | relative enthalpy (kJ/mol) |
| --- | --- |
| C[S@@](=O)CC(=O)[C@@H](O)C(N)=O | 0 |
| C[S@@](=O)CC(=O)[C@H](O)C(N)=O | 4 |

C10H14N4O4 (±1.2 kJ/mol):

| isomer | relative enthalpy (kJ/mol) |
| --- | --- |
| CCNC(=O)OC(=O)[C@@H]1c2nc[nH]c2CN[C@@H]1O | 0 |
| CCNC(=O)OC(=O)[C@@H]1c2nc[nH]c2CN[C@H]1O | 12 |

C9H9NO3 (±1 kJ/mol):

| isomer | relative enthalpy (kJ/mol) |
| --- | --- |
| CC(=O)O[C@@H]1O[C@H]1c1ccncc1 | 0 |
| CC(=O)O[C@@H]1O[C@@H]1c1ccncc1 | 1 |

C14H26ClN3O (±1.2 kJ/mol):

| isomer | relative enthalpy (kJ/mol) |
| --- | --- |
| CN(CCl)[C@@]1(C(N)=O)CCNC[C@H]2CCCC[C@@H]2C1 | 0 |
| CN(CCl)[C@@]1(C(N)=O)CCNC[C@H]2CCCC[C@H]2C1 | 15 |
| CN(CCl)[C@@]1(C(N)=O)CCNC[C@@H]2CCCC[C@H]2C1 | 24 |
| CN(CCl)[C@@]1(C(N)=O)CCNC[C@@H]2CCCC[C@@H]2C1 | 24 |

C2H5NO2 (±1 kJ/mol):

| isomer | relative enthalpy (kJ/mol) |
| --- | --- |
| CNC(=O)O | 0 |
| glycine (NCC(=O)O) | 36 |
| NCOC=O | 78 |
| CC(=O)NO | 188 |
| C/[N+]([O-])=C/O | 264 |
| OC/C=N/O | 265 |
| O=NCCO | 325 |
| N[C@@H]1COO1 | 418 |

C12H22N2 (±3 kJ/mol):

| isomer | relative enthalpy (kJ/mol) |
| --- | --- |
| CCCC(C)(C)Cc1cc(C)n(C)n1 | 0 |
| CN[C@@H]1C[C@@H]2NC[C@@H]3CCCC[C@H]3[C@@H]21 | 78 |